Reaction enthalpies from bond strengths (computed, gas phase, 298.15 K, bond dissociation enthalpies in kcal/mol, ±0.5 kcal/mol)

O=C1OCC(OC(F)(F)F)C1CCl + N (ammonia) → NOC(F)(F)F + O=C1OCCC1CCl
Broken: O-C in O=C1OCC(OC(F)(F)F)C1CCl 97.0, N-H in N (ammonia) 107.2
Formed: O-N in NOC(F)(F)F 66.6, C-H in O=C1OCCC1CCl 99.8
ΔH = 204.2 - 166.4 = 37.8 kcal/mol

C#CCCC(Br)SC + O (water) → C#CO (hydroxyacetylene) + CCC(Br)SC
Broken: C-C in C#CCCC(Br)SC 125.9, O-H in O (water) 118.6
Formed: C-O in C#CO (hydroxyacetylene) 122.4, C-H in CCC(Br)SC 101.9
ΔH = 244.5 - 224.3 = 20.2 kcal/mol

N=C=NCO + [H][H] (hydrogen) → CN=C=N + O (water)
Broken: C-O in N=C=NCO 89.6, H-H in [H][H] (hydrogen) 104.1
Formed: C-H in CN=C=N 93.3, O-H in O (water) 118.6
ΔH = 193.7 - 211.9 = -18.2 kcal/mol

COCCCCCCl + S (hydrogen sulfide) → SCCCCCl + COC (dimethyl ether)
Broken: C-C in COCCCCCCl 86.6, S-H in S (hydrogen sulfide) 90.9
Formed: C-S in SCCCCCl 74.7, C-H in COC (dimethyl ether) 96.1
ΔH = 177.5 - 170.8 = 6.7 kcal/mol